Bond dissociation enthalpy by substituent (calculated, gas phase, 298.15 K, from a machine-learned potential, ±0.5 kcal/mol)

substituent: molecule; product; bond dissociation enthalpy (kcal/mol)
methylsulfonyl: CSCC(C)(C)S(C)(=O)=O; CS[CH]C(C)(C)S(C)(=O)=O + [H]; 89.9
bromo: CSCC(C)(C)Br; CS[CH]C(C)(C)Br + [H]; 90.1
methylthio: CSCC(C)(C)SC; CS[CH]C(C)(C)SC + [H]; 90.9
formyl: CSCC(C)(C)C=O; CS[CH]C(C)(C)C=O + [H]; 91.1
tert-butyl: CSCC(C)(C)C(C)(C)C; CS[CH]C(C)(C)C(C)(C)C + [H]; 91.3
chloro: CSCC(C)(C)Cl; CS[CH]C(C)(C)Cl + [H]; 91.8
acetoxy: CSCC(C)(C)OC(C)=O; CS[CH]C(C)(C)OC(C)=O + [H]; 92.0
ethyl: CCC(C)(C)CSC; CCC(C)(C)[CH]SC + [H]; 92.1
isopropyl: CSCC(C)(C)C(C)C; CS[CH]C(C)(C)C(C)C + [H]; 92.5
trifluoromethyl: CSCC(C)(C)C(F)(F)F; CS[CH]C(C)(C)C(F)(F)F + [H]; 92.5
acetyl: CSCC(C)(C)C(C)=O; CS[CH]C(C)(C)C(C)=O + [H]; 92.5
benzyl: CSCC(C)(C)Cc1ccccc1; CS[CH]C(C)(C)Cc1ccccc1 + [H]; 92.6
hydroxymethyl: CSCC(C)(C)CO; CS[CH]C(C)(C)CO + [H]; 92.7
nitro: CSCC(C)(C)[N+](=O)[O-]; CS[CH]C(C)(C)[N+](=O)[O-] + [H]; 92.8
H: CSCC(C)C; CS[CH]C(C)C + [H]; 93.1
cyano: CSCC(C)(C)C#N; CS[CH]C(C)(C)C#N + [H]; 93.1
methoxycarbonyl: COC(=O)C(C)(C)CSC; COC(=O)C(C)(C)[CH]SC + [H]; 93.3
phenyl: CSCC(C)(C)c1ccccc1; CS[CH]C(C)(C)c1ccccc1 + [H]; 93.6
ethynyl: C#CC(C)(C)CSC; C#CC(C)(C)[CH]SC + [H]; 93.8
acetamido: CSCC(C)(C)NC(C)=O; CS[CH]C(C)(C)NC(C)=O + [H]; 93.9